Calculated reaction thermochemistry (gas phase, 298.15 K, ±1.3 to 3 kJ/mol)

| reaction | type | reaction enthalpy (kJ/mol) |
| --- | --- | --- |
| COC(C)(C)CC(N)=O + O -> COC(C)(C)CC(=O)O + N | hydrolysis of the C(=O)-N bond | 9.8 |
| COC(C)(C)CC(N)=O + ClCl -> COC(C)(C)C(Cl)C(N)=O + Cl | chlorination of a saturated carbon | -108.9 |
| COC(C)(C)CC(N)=O + C -> CCC(C)(C)OC + NC=O | exchange of groups with methane | 44.1 |
| COC(C)(C)CC(N)=O + ClCl -> COC(C)(CCl)CC(N)=O + Cl | chlorination of a saturated carbon | -109.9 |
| NC(=O)C(Br)CBr + ClCl -> NC(=O)C(Br)C(Cl)Br + Cl | chlorination of a saturated carbon | -103.2 |
| NC(=O)C(Br)CBr + C -> CC(Br)CBr + NC=O | exchange of groups with methane | 18.5 |
| NC(=O)C(Br)CBr -> C=C(Br)C(N)=O + Br | loss of hydrogen bromide | 63.9 |
| NC(=O)C(Br)CBr + Cl -> NC(=O)C(Cl)CBr + Br | exchange of bromine for chlorine | 6.5 |
| C=NN + [H][H] -> CNN | hydrogenation of the C=N bond | -72.5 |
| OCCCC=S + ClCl -> OC(Cl)CCC=S + Cl | chlorination of a saturated carbon | -142.5 |
| OCCCC=S + C -> CCC=S + CCO | exchange of groups with methane | 12.1 |
| OCCCC=S -> O=CCCC=S + [H][H] | loss of hydrogen from the alcohol | 71.2 |
| OCCCC=S + ClCl -> OCC(Cl)CC=S + Cl | chlorination of a saturated carbon | -129.6 |